# Conformers of CC#CCC(=O)/C=C/C#N, calculated (isolated molecules, atoms numbered as in the SMILES, hydrogens last, from a machine-learned potential, ±0.4 kJ/mol)

conformer: shape | relative energy (kJ/mol)
- 1: C3-C4-C5-O6 133°; C4-C5-C7-C8 -180° | 0.0
- 2: C3-C4-C5-O6 130°; C4-C5-C7-C8 180° | 0.0
- 3: C3-C4-C5-O6 133°; C4-C5-C7-C8 180° | 0.1
- 4: C3-C4-C5-O6 0°; C4-C5-C7-C8 179° | 5.4